Torsional energies (computed, isolated molecules, the rest relaxed at each angle, atoms numbered as in the SMILES, hydrogens last, ±0.004 eV)

CO/C=N/O:

C1-O2-C3-N4 angle (degrees)	energy (eV)
-150	0.215
-120	0.263
-90	0.315
-60	0.264
-30	0.094
0	0.000
30	0.094
60	0.264
90	0.315
120	0.263
150	0.215
180	0.209

C=CC[C@@H](C)C#N:

C2-C3-C4-C5 angle (degrees)	energy (eV)
-150	0.118
-120	0.191
-90	0.076
-60	0.000
-30	0.108
0	0.217
30	0.114
60	0.026
90	0.085
120	0.155
150	0.064
180	0.016

CC(C)CC(=O)F:

C1-C2-C4-C5 angle (degrees)	energy (eV)
-150	0.061
-120	0.141
-90	0.084
-60	0.000
-30	0.098
0	0.195
30	0.098
60	0.000
90	0.084
120	0.141
150	0.061
180	0.000